## Computed reaction enthalpies from bond strengths (gas phase, 298.15 K, bond dissociation enthalpies in kJ/mol, ±1.9 kJ/mol)

C#CCN=CC=CO + [H][H] -> CN=CC=CO + C#C; broken C-C in C#CCN=CC=CO 444, H-H in [H][H] 435; formed C-H in CN=CC=CO 353, C-H in C#C 557; ΔH 879 - 910 = -31 kJ/mol